Conformers, calculated (isolated molecules, atoms numbered as in the SMILES, hydrogens last, from a machine-learned potential, ±0.4 kJ/mol):

**Cn1nnc(C#N)c1OCN(O)[Si](C)(C)C**

conformer: shape | energy above the lowest (kJ/mol)
1: C5-C8-O9-C10 -65°; C8-O9-C10-N11 -62°; O9-C10-N11-O12 -61°; C10-N11-O12-H22 -102°; C10-N11-Si13-C14 -93° | 0.00
2: C5-C8-O9-C10 4°; C8-O9-C10-N11 93°; O9-C10-N11-O12 -68°; C10-N11-O12-H22 -94°; C10-N11-Si13-C14 42° | 2.90
3: C5-C8-O9-C10 58°; C8-O9-C10-N11 110°; O9-C10-N11-O12 -66°; C10-N11-O12-H22 -107°; C10-N11-Si13-C14 -79° | 6.49
4: C5-C8-O9-C10 14°; C8-O9-C10-N11 53°; O9-C10-N11-O12 67°; C10-N11-O12-H22 -108°; C10-N11-Si13-C14 -85° | 7.85
5: C5-C8-O9-C10 23°; C8-O9-C10-N11 48°; O9-C10-N11-O12 66°; C10-N11-O12-H22 -108°; C10-N11-Si13-C14 153° | 7.90

**Cn1nnc(C(=O)O[Si](C)(C)C)n1**

1: N4-C5-C6-O7 175°; C5-C6-O8-Si9 178°; C6-O8-Si9-C10 -62° | 0.00
2: N4-C5-C6-O7 -2°; C5-C6-O8-Si9 -179°; C6-O8-Si9-C10 179° | 1.16
3: N4-C5-C6-O7 -172°; C5-C6-O8-Si9 51°; C6-O8-Si9-C10 13° | 18.02